**Bonds broken and formed (calculated, gas phase, 298.15 K, bond dissociation enthalpies in kJ/mol, from a machine-learned potential, ±2 kJ/mol)**

C#Cc1cc2ccc(C#N)cc2o1 + [H][H] → C#Cc1cc2ccccc2o1 + C#N; broken C-C in C#Cc1cc2ccc(C#N)cc2o1 559.8, H-H in [H][H] 435.4; formed C-H in C#Cc1cc2ccccc2o1 473.3, C-H in C#N 528.3; ΔH 995.2 - 1001.6 = -6.4 kJ/mol

O=C(O)C1CCCC1CO + CCl → CCO + O=C(O)C1CCCC1Cl; broken C-C in O=C(O)C1CCCC1CO 357.5, C-Cl in CCl 349.7; formed C-C in CCO 363.9, C-Cl in O=C(O)C1CCCC1Cl 346.0; ΔH 707.2 - 709.9 = -2.7 kJ/mol